A relaxed molecule, calculated positions (Å). Atoms in no particular order

H1: at (-1.168, 1.041, 0.863)
C2: at (-0.723, 0.715, -0.081)
H3: at (1.402, -0.507, -1.509)
N4: at (-0.703, 3.006, -0.868)
H5: at (0.586, 1.566, -1.577)
C6: at (-0.015, -0.627, 0.146)
C7: at (0.598, -1.149, -1.151)
H8: at (1.873, 0.172, 0.890)
H9: at (0.953, 2.123, 0.088)
H10: at (-0.615, -2.600, 0.817)
H11: at (-0.157, -1.222, -1.938)
H12: at (-1.854, -1.751, -0.112)
C13: at (1.073, -0.494, 1.211)
H14: at (-1.529, -1.283, 1.559)
C15: at (0.166, 1.835, -0.608)
C16: at (-1.067, -1.624, 0.632)
O17: at (-0.472, 3.946, -0.143)
H18: at (0.660, -0.105, 2.143)
H19: at (1.017, -2.144, -0.995)
H20: at (-1.545, 0.569, -0.787)
H21: at (1.517, -1.468, 1.420)

SMILES: CC(C)(C)CCN=O